Conformers (computed, isolated molecules, atoms numbered as in the SMILES, hydrogens last, machine-learned potential, ±0.1 kcal/mol):

C=CCO[C@H](C=C)[N+](=O)[O-]:

conformer: shape | ΔE (kcal/mol)
1: C1-C2-C3-O4 -120°; C2-C3-O4-C5 71°; C3-O4-C5-C6 -167°; O4-C5-C6-C7 5°; O4-C5-N8-O9 -167° | 0.00
2: C1-C2-C3-O4 -119°; C2-C3-O4-C5 67°; C3-O4-C5-C6 -174°; O4-C5-C6-C7 137°; O4-C5-N8-O9 33° | 0.36
3: C1-C2-C3-O4 7°; C2-C3-O4-C5 80°; C3-O4-C5-C6 -163°; O4-C5-C6-C7 5°; O4-C5-N8-O9 -170° | 0.38
4: C1-C2-C3-O4 -124°; C2-C3-O4-C5 -177°; C3-O4-C5-C6 -168°; O4-C5-C6-C7 3°; O4-C5-N8-O9 -165° | 0.70
5: C1-C2-C3-O4 119°; C2-C3-O4-C5 -67°; C3-O4-C5-C6 -155°; O4-C5-C6-C7 4°; O4-C5-N8-O9 -161° | 0.78

CN(C)C(=O)[C@H]1OCCC[C@H]1Cl:

1: C1-N2-C4-O5 163°; N2-C4-C6-O7 -18°; C4 on C6 equatorial; Cl12 on C11 axial | 0.00
2: C1-N2-C4-O5 -4°; N2-C4-C6-O7 75°; C4 on C6 axial; Cl12 on C11 equatorial | 1.11
3: C1-N2-C4-O5 -176°; N2-C4-C6-O7 121°; C4 on C6 axial; Cl12 on C11 equatorial | 1.56
4: C1-N2-C4-O5 4°; N2-C4-C6-O7 169°; C4 on C6 equatorial; Cl12 on C11 axial | 5.19
5: C1-N2-C4-O5 1°; N2-C4-C6-O7 -24° | 5.66

CN(C)C(=O)[C@H]1OCCC[C@@H]1Cl:

1: C1-N2-C4-O5 166°; N2-C4-C6-O7 78°; C4 on C6 equatorial; Cl12 on C11 equatorial | 0.00
2: C1-N2-C4-O5 1°; N2-C4-C6-O7 -60°; C4 on C6 equatorial; Cl12 on C11 equatorial | 2.05
3: C1-N2-C4-O5 5°; N2-C4-C6-O7 66° | 3.63
4: C1-N2-C4-O5 -2°; N2-C4-C6-O7 74° | 3.85